# Conformers of C#CCCC(=O)NCC1CCC1, calculated (gas phase, atoms numbered as in the SMILES, hydrogens last, ±0.1 kcal/mol)

| conformer | shape | ΔE (kcal/mol) |
| --- | --- | --- |
| 1 | C2-C3-C4-C5 69°; C3-C4-C5-O6 78°; C4-C5-N7-C8 170°; C5-N7-C8-C9 -92°; N7-C8-C9-C10 173° | 0.00 |
| 2 | C2-C3-C4-C5 69°; C3-C4-C5-O6 57°; C4-C5-N7-C8 176°; C5-N7-C8-C9 -93°; N7-C8-C9-C10 173° | 0.02 |
| 3 | C2-C3-C4-C5 -178°; C3-C4-C5-O6 8°; C4-C5-N7-C8 -174°; C5-N7-C8-C9 80°; N7-C8-C9-C10 68° | 0.60 |
| 4 | C2-C3-C4-C5 -179°; C3-C4-C5-O6 4°; C4-C5-N7-C8 -179°; C5-N7-C8-C9 98°; N7-C8-C9-C10 53° | 0.69 |
| 5 | C2-C3-C4-C5 69°; C3-C4-C5-O6 91°; C4-C5-N7-C8 169°; C5-N7-C8-C9 176°; N7-C8-C9-C10 170° | 0.85 |